Reaction energies, calculated (gas phase, 298.15 K, ±4 kJ/mol)

{"reaction": "CC(=O)Nc1c[nH]c2cc(S)ccc12 + nitric acid, O[N+](=O)[O-] → CC(=O)Nc1c[nH]c2c([N+](=O)[O-])c(S)ccc12 + water, O", "heat_of_reaction_kj_per_mol": -125}
{"reaction": "CC(=O)Nc1c[nH]c2cc(S)ccc12 + chlorine, ClCl → CC(=O)Nc1c(Cl)[nH]c2cc(S)ccc12 + hydrogen chloride, Cl", "heat_of_reaction_kj_per_mol": -107}
{"reaction": "O=C(CO)C(O)c1ccncc1 + hydrogen cyanide, C#N → N#CC(O)(CO)C(O)c1ccncc1", "heat_of_reaction_kj_per_mol": -51}
{"reaction": "O=C(CO)C(O)c1ccncc1 + nitric acid, O[N+](=O)[O-] → O=C(CO)C(O)c1ccncc1[N+](=O)[O-] + water, O", "heat_of_reaction_kj_per_mol": -108}
{"reaction": "C#Cc1cccc(C(=O)OCN(C)C)c1 + methane, C → C#Cc1cccc(C)c1 + CN(C)COC=O", "heat_of_reaction_kj_per_mol": 43}
{"reaction": "C#Cc1cccc(C(=O)OCN(C)C)c1 + methane, C → acetylene, C#C + Cc1cccc(C(=O)OCN(C)C)c1", "heat_of_reaction_kj_per_mol": 32}
{"reaction": "NNc1cnncc1Cl + nitric acid, O[N+](=O)[O-] → NNc1cnnc([N+](=O)[O-])c1Cl + water, O", "heat_of_reaction_kj_per_mol": -93}
{"reaction": "NNc1cnncc1Cl + nitric acid, O[N+](=O)[O-] → NNc1c(Cl)cnnc1[N+](=O)[O-] + water, O", "heat_of_reaction_kj_per_mol": -93}